Bonds broken and formed (calculated, isolated molecules, 298.15 K, bond dissociation enthalpies in kJ/mol, machine-learned potential, ±2 kJ/mol):

COC(=O)CC=CC(=O)CC=O + C (methane) -> CC(=O)CC=CC(=O)CC=O + CO (methanol)
Broken: C-O in COC(=O)CC=CC(=O)CC=O 421.2, C-H in C (methane) 438.0
Formed: C-C in CC(=O)CC=CC(=O)CC=O 356.4, O-H in CO (methanol) 438.1
ΔH = 859.2 - 794.5 = 64.7 kJ/mol